# Calculated effects of one substituent (gas phase, 298.15 K, from a machine-learned potential, ±2 kJ/mol)

## Bond dissociation enthalpy

{"substituent": "hydroxymethyl", "molecule": "CC(=O)CC(Br)CCCO", "product": "CC(=O)CC(Br)[CH]CCO + [H]", "bond_dissociation_enthalpy_kj_per_mol": 391.1}
{"substituent": "2-thienyl", "molecule": "CC(=O)CC(Br)CCc1cccs1", "product": "CC(=O)CC(Br)[CH]Cc1cccs1 + [H]", "bond_dissociation_enthalpy_kj_per_mol": 400.2}
{"substituent": "carboxymethyl", "molecule": "CC(=O)CC(Br)CCCC(=O)O", "product": "CC(=O)CC(Br)[CH]CCC(=O)O + [H]", "bond_dissociation_enthalpy_kj_per_mol": 401.3}
{"substituent": "H", "molecule": "CCC(Br)CC(C)=O", "product": "C[CH]C(Br)CC(C)=O + [H]", "bond_dissociation_enthalpy_kj_per_mol": 401.7}
{"substituent": "cyclopropyl", "molecule": "CC(=O)CC(Br)CCC1CC1", "product": "CC(=O)CC(Br)[CH]CC1CC1 + [H]", "bond_dissociation_enthalpy_kj_per_mol": 402.2}
{"substituent": "chloro", "molecule": "CC(=O)CC(Br)CCCl", "product": "CC(=O)CC(Br)[CH]CCl + [H]", "bond_dissociation_enthalpy_kj_per_mol": 404.3}
{"substituent": "propargyl", "molecule": "C#CCCCC(Br)CC(C)=O", "product": "C#CCC[CH]C(Br)CC(C)=O + [H]", "bond_dissociation_enthalpy_kj_per_mol": 405.3}

## Deprotonation enthalpy

{"substituent": "chloro", "molecule": "[N-]=[N+]=NCC(=O)OCCl", "product": "[N-]=[N+]=N[CH-]C(=O)OCCl", "deprotonation_enthalpy_kj_per_mol": 1452.8}
{"substituent": "fluoro", "molecule": "[N-]=[N+]=NCC(=O)OCF", "product": "[N-]=[N+]=N[CH-]C(=O)OCF", "deprotonation_enthalpy_kj_per_mol": 1459.1}
{"substituent": "formyl", "molecule": "[N-]=[N+]=NCC(=O)OCC=O", "product": "[N-]=[N+]=N[CH-]C(=O)OCC=O", "deprotonation_enthalpy_kj_per_mol": 1459.3}
{"substituent": "hydroxy", "molecule": "[N-]=[N+]=NCC(=O)OCO", "product": "[N-]=[N+]=N[CH-]C(=O)OCO", "deprotonation_enthalpy_kj_per_mol": 1462.2}
{"substituent": "methylthio", "molecule": "CSCOC(=O)CN=[N+]=[N-]", "product": "CSCOC(=O)[CH-]N=[N+]=[N-]", "deprotonation_enthalpy_kj_per_mol": 1468.5}
{"substituent": "isopropyl", "molecule": "CC(C)COC(=O)CN=[N+]=[N-]", "product": "CC(C)COC(=O)[CH-]N=[N+]=[N-]", "deprotonation_enthalpy_kj_per_mol": 1492.0}
{"substituent": "ethyl", "molecule": "CCCOC(=O)CN=[N+]=[N-]", "product": "CCCOC(=O)[CH-]N=[N+]=[N-]", "deprotonation_enthalpy_kj_per_mol": 1496.1}
{"substituent": "H", "molecule": "COC(=O)CN=[N+]=[N-]", "product": "COC(=O)[CH-]N=[N+]=[N-]", "deprotonation_enthalpy_kj_per_mol": 1499.2}

## Hydrogenation of the C=O bond with [H][H]

{"substituent": "2-thienyl", "molecule": "C[Si](C)(C)CC(=O)Cc1cccs1", "product": "C[Si](C)(C)CC(O)Cc1cccs1", "reaction_enthalpy_kj_per_mol": -54.7}
{"substituent": "carbamoyl", "molecule": "C[Si](C)(C)CC(=O)CC(N)=O", "product": "C[Si](C)(C)CC(O)CC(N)=O", "reaction_enthalpy_kj_per_mol": -47.5}
{"substituent": "4-chlorophenyl", "molecule": "C[Si](C)(C)CC(=O)Cc1ccc(Cl)cc1", "product": "C[Si](C)(C)CC(O)Cc1ccc(Cl)cc1", "reaction_enthalpy_kj_per_mol": -45.5}
{"substituent": "H", "molecule": "CC(=O)C[Si](C)(C)C", "product": "CC(O)C[Si](C)(C)C", "reaction_enthalpy_kj_per_mol": -43.9}
{"substituent": "cyanomethyl", "molecule": "C[Si](C)(C)CC(=O)CCC#N", "product": "C[Si](C)(C)CC(O)CCC#N", "reaction_enthalpy_kj_per_mol": -42.8}
{"substituent": "ethyl", "molecule": "CCCC(=O)C[Si](C)(C)C", "product": "CCCC(O)C[Si](C)(C)C", "reaction_enthalpy_kj_per_mol": -39.9}
{"substituent": "carboxymethyl", "molecule": "C[Si](C)(C)CC(=O)CCC(=O)O", "product": "C[Si](C)(C)CC(O)CCC(=O)O", "reaction_enthalpy_kj_per_mol": -31.7}